## Vibrations, computed (gas phase, harmonic)

### C#C[C@@]1(/C=C/c2cc[nH]n2)C[C@@](OCBr)(N(NC)C(N)=O)[C@@H]1C, C15H20BrN5O2

Vibrational wavenumbers, cm⁻¹: 22, 28, 32, 54, 66, 72, 78, 98, 111, 121, 127, 134, 148, 155, 187, 191, 205, 232, 240, 265, 291, 300, 312, 343, 377, 402, 415, 423, 428, 462, 475, 497, 523, 544, 567, 600, 614, 625, 632, 644, 652, 659, 681, 714, 715, 765, 767, 797, 811, 819, 856, 860, 875, 927, 945, 956, 983, 991, 1003, 1010, 1020, 1032, 1068, 1078, 1090, 1105, 1108, 1114, 1131, 1160, 1178, 1189, 1210, 1211, 1218, 1234, 1256, 1266, 1298, 1309, 1319, 1329, 1338, 1340, 1378, 1403, 1409, 1429, 1448, 1469, 1485, 1489, 1492, 1493, 1497, 1520, 1520, 1551, 1568, 1643, 1714, 1767, 2168, 3039, 3048, 3091, 3097, 3104, 3118, 3121, 3129, 3144, 3172, 3173, 3178, 3195, 3262, 3280, 3460, 3481, 3555, 3670, 3686
Zero-point energy: 217.1 kcal/mol
Entropy at 298.15 K (vibrations below 60 cm^-1 counted as 60): 684.5 J/(mol K)
Rotational constants (GHz): 0.342, 0.119, 0.099

### C#C[C@@]1(/C=C/c2cc[nH]n2)C[C@@](OCBr)(N(NC)C(N)=O)[C@H]1C, C15H20BrN5O2

Vibrational wavenumbers, cm⁻¹: 25, 30, 36, 45, 54, 64, 83, 92, 104, 108, 133, 136, 143, 169, 197, 208, 222, 232, 250, 263, 274, 281, 337, 358, 377, 378, 419, 436, 448, 473, 485, 496, 510, 543, 555, 566, 602, 612, 642, 647, 653, 660, 672, 705, 711, 764, 779, 787, 807, 834, 862, 864, 868, 927, 944, 955, 972, 982, 992, 1006, 1018, 1036, 1066, 1069, 1075, 1087, 1113, 1118, 1132, 1155, 1167, 1180, 1194, 1210, 1219, 1231, 1270, 1284, 1296, 1301, 1317, 1318, 1325, 1339, 1351, 1409, 1417, 1422, 1452, 1481, 1486, 1489, 1495, 1497, 1504, 1510, 1511, 1562, 1565, 1632, 1712, 1760, 2170, 3031, 3045, 3086, 3095, 3099, 3109, 3123, 3129, 3137, 3168, 3172, 3182, 3186, 3260, 3278, 3460, 3483, 3565, 3690, 3691
Zero-point energy: 216.9 kcal/mol
Entropy at 298.15 K (vibrations below 60 cm^-1 counted as 60): 685.8 J/(mol K)
Rotational constants (GHz): 0.316, 0.122, 0.097